Calculated bond dissociation enthalpies of OCCC1CCCC1O (isolated molecules, 298.15 K, ±0.02 eV)

bond: radicals formed, bond dissociation enthalpy (eV)
C-C: [CH2]O + [CH2]C1CCCC1O, 3.827
C-C: [CH2]CO + OC1[CH]CCC1, 3.861
C-H: OCCC1CCC[C]1O + hydrogen atom ([H]), 3.982
C-H: OCC[C]1CCCC1O + hydrogen atom ([H]), 4.086
C-H: O[CH]CC1CCCC1O + hydrogen atom ([H]), 4.092
C-O: OCCC1[CH]CCC1 + hydroxyl radical ([OH]), 4.163
C-H: OCCC1C[CH]CC1O + hydrogen atom ([H]), 4.190
C-O: hydroxyl radical ([OH]) + [CH2]CC1CCCC1O, 4.192
C-H: OCCC1[CH]CCC1O + hydrogen atom ([H]), 4.216
C-H: OCCC1CC[CH]C1O + hydrogen atom ([H]), 4.236
C-H: OC[CH]C1CCCC1O + hydrogen atom ([H]), 4.270
O-H: [O]C1CCCC1CCO + hydrogen atom ([H]), 4.508
O-H: [O]CCC1CCCC1O + hydrogen atom ([H]), 4.564